## Proton affinities of CC1CCCC(S)N1, calculated (isolated molecules, 298.15 K, ±0.5 kcal/mol)

ion formed: atom; proton affinity (kcal/mol)
CC1CCCC(S)[NH2+]1: N; 226.1